Computed proton affinities of Cc1cc(Br)n[nH]1 (gas phase, 298.15 K, from a machine-learned potential, ±1.8 kJ/mol)

ion formed: atom, proton affinity (kJ/mol)
- Cc1cc(Br)[nH+][nH]1: N, 895.5